Distorted molecules: calculated positions (Å) and forces (eV/Å, ±0.009); atoms in the order of the SMILES, hydrogens last

**CP(C)NC(=O)NBr**

Energy above the relaxed shape: 0.335 eV

Positions:
C1 -0.354 -2.070 0.064
P2 -1.052 -0.601 -0.860
C3 -1.911 0.124 0.610
N4 0.335 0.452 -0.911
C5 1.187 0.809 0.098
O6 1.082 0.433 1.280
N7 2.317 1.551 -0.302
Br8 2.188 2.783 -1.679
H9 -1.131 -2.740 0.197
H10 0.388 -2.578 -0.618
H11 0.176 -1.794 0.982
H12 -2.362 1.099 0.280
H13 -2.788 -0.518 0.805
H14 -1.314 0.267 1.434
H15 0.564 0.791 -1.844
H16 2.658 2.087 0.511

Forces:
C1 2.497 1.121 -1.756
P2 0.508 -0.216 1.639
C3 -2.623 0.530 -2.927
N4 0.204 0.148 -0.463
C5 -0.615 -1.008 1.141
O6 0.369 0.879 -2.002
N7 0.336 0.426 1.379
Br8 -0.138 0.190 -0.446
H9 -1.589 -1.335 0.578
H10 -0.684 0.478 0.645
H11 -0.416 -0.012 -0.178
H12 0.493 -0.718 0.369
H13 0.462 0.104 0.172
H14 1.374 0.113 1.814
H15 0.010 -0.061 0.534
H16 -0.189 -0.639 -0.501

**C=C/C=C(\CF)C(=O)C(=O)O**

Energy above the relaxed shape: 1.958 eV

Positions:
C1 -2.128 -2.453 -0.452
C2 -1.491 -1.313 -0.823
C3 -0.440 -0.690 -0.103
C4 0.026 0.550 -0.305
C5 -0.234 1.585 -1.306
F6 -0.890 1.034 -2.369
C7 1.154 0.997 0.766
O8 1.464 2.098 0.643
C9 1.837 0.182 1.782
O10 1.624 -1.064 1.858
O11 2.679 0.876 2.466
H12 -1.617 -2.988 0.392
H13 -2.938 -2.970 -0.958
H14 -1.885 -0.583 -1.620
H15 -0.146 -1.351 0.551
H16 -0.790 2.350 -0.906
H17 0.723 2.086 -1.655
H18 2.640 1.722 2.123

Forces:
C1 2.040 -0.128 0.823
C2 -3.112 1.686 -2.670
C3 -2.085 1.893 -3.407
C4 3.203 -1.336 3.830
C5 2.208 -0.556 -1.192
F6 -0.225 0.205 -0.725
C7 -4.732 -4.386 -3.581
O8 2.490 6.675 0.119
C9 -1.473 -6.066 -0.221
O10 1.182 4.064 0.443
O11 1.099 -2.783 2.250
H12 -0.835 0.265 -0.757
H13 0.086 0.479 0.027
H14 0.160 -1.977 0.913
H15 2.535 -2.320 4.074
H16 -1.619 1.837 0.872
H17 -0.948 -0.882 0.293
H18 0.026 3.331 -1.092